# Geometry and vibrations (computed, isolated molecules, Å, at the energy minimum)

## N#C[C@H](Cc1ccccc1)Cc1ccncc1, C15H14N2

Vibrational wavenumbers, cm⁻¹: 20, 29, 67, 73, 95, 106, 144, 201, 226, 292, 346, 351, 367, 389, 414, 465, 493, 514, 544, 604, 628, 658, 678, 712, 745, 760, 786, 822, 842, 856, 862, 895, 911, 936, 970, 985, 992, 1007, 1008, 1010, 1019, 1044, 1051, 1087, 1097, 1109, 1116, 1173, 1184, 1202, 1225, 1233, 1242, 1248, 1280, 1294, 1320, 1336, 1361, 1372, 1389, 1395, 1448, 1485, 1489, 1495, 1534, 1535, 1609, 1633, 1648, 1654, 2288, 3049, 3052, 3060, 3100, 3105, 3166, 3169, 3176, 3177, 3188, 3192, 3197, 3204, 3209
Zero-point energy: 6.908 eV
Entropy at 298.15 K (vibrations below 60 cm^-1 counted as 60): 504.8 J/(mol K)
Rotational constants (GHz): 0.714, 0.346, 0.253

31
N#C[C@H](Cc1ccccc1)Cc1ccncc1 C15H14N2
N 0.842 -4.044 0.494
C 0.960 -2.938 0.176
C 1.107 -1.533 -0.221
C 1.094 -0.640 1.033
C 1.380 0.804 0.716
C 0.455 1.797 1.032
C 0.713 3.133 0.735
C 1.904 3.491 0.117
C 2.839 2.509 -0.195
C 2.579 1.178 0.106
C 0.058 -1.137 -1.279
C -1.361 -1.105 -0.778
C -2.058 -2.267 -0.453
C -3.365 -2.166 0.007
N -4.019 -1.010 0.154
C -3.350 0.098 -0.171
C -2.039 0.102 -0.632
H 2.087 -1.452 -0.696
H 0.123 -0.728 1.521
H 1.839 -1.024 1.731
H -0.475 1.521 1.512
H -0.016 3.890 0.988
H 2.106 4.527 -0.116
H 3.773 2.781 -0.667
H 3.321 0.425 -0.129
H 0.330 -0.148 -1.648
H 0.137 -1.832 -2.115
H -1.599 -3.241 -0.552
H -3.917 -3.060 0.266
H -3.890 1.029 -0.058
H -1.555 1.037 -0.879

## C=CC/C=C\C(=O)Cc1ccc(C(F)(F)F)cc1, C14H13F3O

Vibrational wavenumbers, cm⁻¹: 6, 15, 27, 32, 52, 63, 95, 107, 166, 197, 212, 227, 294, 320, 341, 381, 406, 411, 421, 445, 463, 512, 578, 585, 606, 634, 644, 673, 721, 756, 756, 800, 830, 858, 862, 878, 914, 934, 951, 968, 977, 995, 1009, 1020, 1035, 1038, 1090, 1108, 1136, 1144, 1178, 1206, 1207, 1222, 1232, 1246, 1281, 1300, 1311, 1322, 1337, 1351, 1359, 1444, 1450, 1455, 1479, 1481, 1558, 1629, 1665, 1667, 1690, 1740, 3054, 3058, 3111, 3124, 3143, 3151, 3171, 3174, 3179, 3184, 3207, 3215, 3236
Zero-point energy: 6.479 eV
Entropy at 298.15 K (vibrations below 60 cm^-1 counted as 60): 563.0 J/(mol K)
Rotational constants (GHz): 0.855, 0.155, 0.146

31
C=CC/C=C\C(=O)Cc1ccc(C(F)(F)F)cc1 C14H13F3O
C 2.241 0.004 4.874
C 1.837 -0.491 3.706
C 2.766 -0.937 2.613
C 2.600 -0.071 1.398
C 1.768 -0.277 0.366
C 0.869 -1.444 0.231
O 0.528 -2.138 1.169
C 0.353 -1.723 -1.173
C -0.645 -0.670 -1.584
C -1.876 -0.590 -0.927
C -2.802 0.379 -1.279
C -2.502 1.284 -2.295
C -3.535 2.290 -2.705
F -4.190 2.790 -1.651
F -4.460 1.745 -3.509
F -3.001 3.319 -3.369
C -1.282 1.220 -2.953
C -0.358 0.245 -2.593
H 3.293 0.108 5.107
H 1.532 0.310 5.630
H 0.780 -0.591 3.489
H 2.547 -1.974 2.362
H 3.796 -0.866 2.964
H 3.211 0.824 1.369
H 1.763 0.428 -0.456
H 1.190 -1.730 -1.874
H -0.109 -2.708 -1.159
H -2.102 -1.292 -0.135
H -3.753 0.436 -0.769
H -1.054 1.925 -3.739
H 0.592 0.193 -3.108